## Geometry and vibrations of C#CCc1[nH]c(SC)cc1C(F)F, C9H9F2NS (computed, isolated molecules, Å, at the energy minimum)

22
C#CCc1[nH]c(SC)cc1C(F)F C9H9F2NS
S -0.0850 -2.7095 1.5500
H -1.1548 0.0324 1.3366
N -0.3476 -0.1108 0.7521
C 0.3668 -1.2853 0.6618
H -2.1156 -2.8328 0.2354
H -0.6224 2.4464 -1.1554
C -1.5134 2.4262 0.7411
C 1.3222 0.2938 -0.6295
H 2.1685 -1.7738 -0.4736
H -1.5784 -4.4041 0.8588
H 3.0438 0.3487 -1.9144
C -2.4693 2.5339 1.4670
C -1.2536 -3.4742 0.3964
F 1.5674 1.4615 -2.6538
H -3.3134 2.6617 2.0986
H 0.4236 2.9627 0.1476
C -0.3477 2.2396 -0.1200
F 2.8014 2.0872 -0.9749
C 0.2146 0.8518 -0.0193
C 2.2370 0.9865 -1.5592
C 1.4183 -1.0524 -0.1973
H -0.7623 -3.6898 -0.5479

Harmonic vibrations (cm^-1): 19, 27, 50, 81, 92, 128, 146, 154, 216, 222, 294, 312, 334, 401, 453, 459, 524, 593, 604, 646, 670, 674, 700, 717, 745, 836, 839, 950, 962, 974, 986, 996, 1058, 1081, 1123, 1189, 1219, 1234, 1312, 1347, 1352, 1372, 1374, 1454, 1473, 1479, 1488, 1489, 1533, 1622, 2178, 3050, 3055, 3091, 3111, 3146, 3152, 3250, 3459, 3629
Zero-point energy: 101.7 kcal/mol
Entropy at 298.15 K (vibrations below 60 cm^-1 counted as 60): 495.6 J/(mol K)
Rotational constants (GHz): 0.841, 0.472, 0.335